Bonds broken and formed, calculated (gas phase, 298.15 K, bond dissociation enthalpies in kcal/mol, ±0.5 kcal/mol)

C=CCC1C=CCC1 + BrBr (bromine) → C=CCBr + BrC1C=CCC1
Broken: C-C in C=CCC1C=CCC1 59.3, Br-Br in BrBr (bromine) 46.0
Formed: C-Br in C=CCBr 56.1, C-Br in BrC1C=CCC1 57.3
ΔH = 105.3 - 113.4 = -8.1 kcal/mol